**Bond strengths of CCOc1nnns1 (calculated, isolated molecules, 298.15 K, ±1.9 kJ/mol)**

bond: radicals formed | bond dissociation enthalpy (kJ/mol)
- C-O: CC[O] + [c]1nnns1 | 451.7
- C-H: [CH2]COc1nnns1 + hydrogen atom, [H] | 431.2
- C-H: C[CH]Oc1nnns1 + hydrogen atom, [H] | 414.2
- C-C: methyl radical, [CH3] + [CH2]Oc1nnns1 | 385.8
- C-O: ethyl radical, [CH2]C + [O]c1nnns1 | 306.8